Electron affinities of radicals (computed, isolated molecules, 298.15 K, ±0.02 eV)

| radical | anion | electron affinity (eV) |
| --- | --- | --- |
| C#CCC1C[N]C1C | C#CCC1C[N-]C1C | 0.819 |
| C#CC1SCCCC1[NH] | C#CC1SCCCC1[NH-] | 1.290 |
| [C]#CN1CCCCCC1 | [C-]#CN1CCCCCC1 | 1.873 |
| [C]#CN1CCCSC1 | [C-]#CN1CCCSC1 | 2.167 |
| C#C[N]c1cccnc1 | C#C[N-]c1cccnc1 | 2.405 |
| [C]#CNc1cccnc1 | [C-]#CNc1cccnc1 | 2.642 |
| [C]#CCCOC1CCC1 | [C-]#CCCOC1CCC1 | 3.009 |
| [C]#CC=CC1CCCC1 | [C-]#CC=CC1CCCC1 | 3.025 |
| [C]#CN(C#N)C1CCC1 | [C-]#CN(C#N)C1CCC1 | 3.100 |
| [C]#CCC1CNC1C | [C-]#CCC1CNC1C | 3.103 |
| [C]#CC1SCCCC1N | [C-]#CC1SCCCC1N | 3.324 |
| [C]#CCOc1ncon1 | [C-]#CCOc1ncon1 | 3.432 |
| [C]#CCn1cccn1 | [C-]#CCn1cccn1 | 3.535 |
| [C]#CCn1ccnc1 | [C-]#CCn1ccnc1 | 3.568 |